## Effects of one substituent (calculated, isolated molecules, 298.15 K, ±0.4 to 0.8 kcal/mol)

### Bond dissociation enthalpy

| substituent | molecule | product | bond dissociation enthalpy (kcal/mol) |
| --- | --- | --- | --- |
| formyl | O=CCPO | O=CC[P]O + [H] | 75.7 |
| H | CPO | C[P]O + [H] | 76.3 |
| carbamoyl | NC(=O)CPO | NC(=O)C[P]O + [H] | 76.7 |
| cyanomethyl | N#CCCPO | N#CCC[P]O + [H] | 77.2 |
| amino | NCPO | NC[P]O + [H] | 77.3 |
| isopropenyl | C=C(C)CPO | C=C(C)C[P]O + [H] | 77.4 |

| substituent | molecule | product | bond dissociation enthalpy (kcal/mol) |
| --- | --- | --- | --- |
| 4-chlorophenyl | NC(C(=O)O)c1ccc(Cl)cc1 | N[CH]c1ccc(Cl)cc1 + O=[C]O | 72.0 |
| phenyl | NC(C(=O)O)c1ccccc1 | N[CH]c1ccccc1 + O=[C]O | 72.6 |
| 4-methylphenyl | Cc1ccc(C(N)C(=O)O)cc1 | Cc1ccc([CH]N)cc1 + O=[C]O | 72.7 |
| methoxy | COC(N)C(=O)O | CO[CH]N + O=[C]O | 85.0 |
| carboxymethyl | NC(CC(=O)O)C(=O)O | N[CH]CC(=O)O + O=[C]O | 85.1 |
| chloro | NC(Cl)C(=O)O | N[CH]Cl + O=[C]O | 85.4 |
| isopropyl | CC(C)C(N)C(=O)O | CC(C)[CH]N + O=[C]O | 85.9 |
| fluoro | NC(F)C(=O)O | N[CH]F + O=[C]O | 88.5 |

### Hydrolysis of the C(=O)-N bond with O

| substituent | molecule | product | reaction enthalpy (kcal/mol) |
| --- | --- | --- | --- |
| bromo | CC(C)C(Br)NC(=O)c1ccccc1 | CC(C)C(N)Br + O=C(O)c1ccccc1 | 1.4 |
| mercapto | CC(C)C(S)NC(=O)c1ccccc1 | CC(C)C(N)S + O=C(O)c1ccccc1 | 4.8 |
| hydroxymethyl | CC(C)C(CO)NC(=O)c1ccccc1 | CC(C)C(N)CO + O=C(O)c1ccccc1 | 5.5 |
| vinyl | C=CC(NC(=O)c1ccccc1)C(C)C | C=CC(N)C(C)C + O=C(O)c1ccccc1 | 5.7 |
| methyl | CC(C)C(C)NC(=O)c1ccccc1 | CC(C)C(C)N + O=C(O)c1ccccc1 | 5.9 |
| cyclopropyl | CC(C)C(NC(=O)c1ccccc1)C1CC1 | CC(C)C(N)C1CC1 + O=C(O)c1ccccc1 | 5.9 |
| amino | CC(C)C(N)NC(=O)c1ccccc1 | CC(C)C(N)N + O=C(O)c1ccccc1 | 6.0 |
| dimethylamino | CC(C)C(NC(=O)c1ccccc1)N(C)C | CC(C)C(N)N(C)C + O=C(O)c1ccccc1 | 6.2 |